Effects of one substituent, calculated (isolated molecules, 298.15 K, ±0.6 kcal/mol)

Deprotonation enthalpy:

substituent: molecule, product, deprotonation enthalpy (kcal/mol)
nitro: O=[N+]([O-])CNc1cccc(C2CC2)c1, O=[N+]([O-])[CH-]Nc1cccc(C2CC2)c1, 347.5
formyl: O=CCNc1cccc(C2CC2)c1, O=C[CH-]Nc1cccc(C2CC2)c1, 351.9
acetyl: CC(=O)CNc1cccc(C2CC2)c1, CC(=O)[CH-]Nc1cccc(C2CC2)c1, 354.7
carboxy: O=C(O)CNc1cccc(C2CC2)c1, O=C(O)[CH-]Nc1cccc(C2CC2)c1, 358.9
methylsulfonyl: CS(=O)(=O)CNc1cccc(C2CC2)c1, CS(=O)(=O)[CH-]Nc1cccc(C2CC2)c1, 360.1
methoxycarbonyl: COC(=O)CNc1cccc(C2CC2)c1, COC(=O)[CH-]Nc1cccc(C2CC2)c1, 361.8
cyano: N#CCNc1cccc(C2CC2)c1, N#C[CH-]Nc1cccc(C2CC2)c1, 363.6
carbamoyl: NC(=O)CNc1cccc(C2CC2)c1, NC(=O)[CH-]Nc1cccc(C2CC2)c1, 367.5

nitro: C#CCNC(=O)NC[N+](=O)[O-], C#CCNC(=O)N[CH-][N+](=O)[O-], 341.4
formyl: C#CCNC(=O)NCC=O, C#CCNC(=O)N[CH-]C=O, 343.6
acetyl: C#CCNC(=O)NCC(C)=O, C#CCNC(=O)N[CH-]C(C)=O, 347.1
methylsulfonyl: C#CCNC(=O)NCS(C)(=O)=O, C#CCNC(=O)N[CH-]S(C)(=O)=O, 352.6
carboxy: C#CCNC(=O)NCC(=O)O, C#CCNC(=O)N[CH-]C(=O)O, 352.8
cyano: C#CCNC(=O)NCC#N, C#CCNC(=O)N[CH-]C#N, 352.8
methoxycarbonyl: C#CCNC(=O)NCC(=O)OC, C#CCNC(=O)N[CH-]C(=O)OC, 354.2
carbamoyl: C#CCNC(=O)NCC(N)=O, C#CCNC(=O)N[CH-]C(N)=O, 358.7

Loss of hydrogen from the alcohol:

substituent: molecule, product, reaction enthalpy (kcal/mol)
acetyl: CC(=O)COC(=O)C(O)C(C)(C)C, CC(=O)COC(=O)C(=O)C(C)(C)C + [H][H], 21.4
methyl: CCOC(=O)C(O)C(C)(C)C, CCOC(=O)C(=O)C(C)(C)C + [H][H], 22.5
tert-butyl: CC(C)(C)COC(=O)C(O)C(C)(C)C, CC(C)(C)COC(=O)C(=O)C(C)(C)C + [H][H], 22.5
isopropyl: CC(C)COC(=O)C(O)C(C)(C)C, CC(C)COC(=O)C(=O)C(C)(C)C + [H][H], 22.6
fluoro: CC(C)(C)C(O)C(=O)OCF, CC(C)(C)C(=O)C(=O)OCF + [H][H], 22.6
cyclopropyl: CC(C)(C)C(O)C(=O)OCC1CC1, CC(C)(C)C(=O)C(=O)OCC1CC1 + [H][H], 22.6
ethynyl: C#CCOC(=O)C(O)C(C)(C)C, C#CCOC(=O)C(=O)C(C)(C)C + [H][H], 22.6
trifluoromethyl: CC(C)(C)C(O)C(=O)OCC(F)(F)F, CC(C)(C)C(=O)C(=O)OCC(F)(F)F + [H][H], 22.6
mercapto: CC(C)(C)C(O)C(=O)OCS, CC(C)(C)C(=O)C(=O)OCS + [H][H], 22.7
dimethylamino: CN(C)COC(=O)C(O)C(C)(C)C, CN(C)COC(=O)C(=O)C(C)(C)C + [H][H], 22.7
nitro: CC(C)(C)C(O)C(=O)OC[N+](=O)[O-], CC(C)(C)C(=O)C(=O)OC[N+](=O)[O-] + [H][H], 22.7
methoxycarbonyl: COC(=O)COC(=O)C(O)C(C)(C)C, COC(=O)COC(=O)C(=O)C(C)(C)C + [H][H], 22.8